## Computed geometry (gas phase, Å, at the energy minimum)

34
C14H18O2
C -1.4933 2.7924 1.8284
H 0.2557 1.5162 3.2361
H -2.3933 1.3281 -0.1120
H -3.6833 -1.4214 1.7248
H 3.2290 1.4326 -0.2766
H 3.7957 -0.9452 -0.5103
C -1.6289 0.7479 0.4168
C 2.7693 -0.7611 -0.1927
H -0.8106 0.5404 -0.2721
H -3.2084 0.1258 2.4592
O 0.9188 0.2211 1.7578
C -0.1429 0.8256 2.4878
H 0.2571 -1.7741 0.0130
C 1.8222 -1.1345 -1.3086
H -0.6736 -1.9639 -4.1638
H 1.5794 -1.0872 -4.6973
C -1.1175 1.5352 1.5920
H 1.6035 2.1476 1.3621
H -1.3265 -2.3054 -1.7932
H 3.1636 -0.5597 -2.8813
C 0.5524 -1.6341 -1.0185
C 0.0208 -1.7324 -3.3683
H -0.6322 -0.0028 2.9969
H -4.1091 0.1109 0.9299
C -3.3459 -0.4107 1.5159
H -2.2269 3.2862 1.2052
C 2.1791 -0.9431 -2.6430
H -1.0742 3.3604 2.6485
C 2.6174 0.6828 0.2046
C -0.3436 -1.9287 -2.0406
C 1.7274 1.1026 1.1032
O -2.1399 -0.5175 0.7918
C 1.2869 -1.2394 -3.6674
H 2.5715 -1.3944 0.6716
SMILES: C=C(COC)CO/C=C\Cc1ccccc1

16
C4H7BrN2O2
H 1.5524 0.6507 0.1970
C -0.2035 0.8898 1.2967
C 0.4892 0.4567 0.2318
C -1.4284 -0.6152 -0.7922
H 1.8014 -0.4548 -1.7339
O 1.6885 1.8490 2.1944
H 0.3991 -1.1024 -2.6448
Br 1.2087 -2.7607 -0.9735
N -0.0417 -0.1940 -0.8438
N 0.4896 1.6257 2.3194
H -1.7025 -1.0391 -1.7538
H -1.2496 0.7597 1.5023
O -0.1890 1.9858 3.2756
C 0.8309 -0.9298 -1.6672
H -1.5828 -1.3674 -0.0156
H -2.0624 0.2459 -0.5927
SMILES: CN(/C=C/[N+](=O)[O-])CBr

17
C6H7ClN2O
N -1.6183 0.3246 -0.0369
C -0.8263 0.5872 -2.3058
C 0.9009 -0.3218 0.7672
C -0.1197 -0.2970 1.7094
H -2.6203 0.8652 -1.7090
H 0.0609 -0.5277 2.7464
N 0.6803 -0.0370 -0.5167
O -2.1516 0.9776 -2.5457
H -2.2297 0.0763 1.9136
C -1.3803 0.0367 1.2446
H 2.9631 0.1902 0.8024
C 2.3361 -0.6575 1.0635
Cl 2.6529 -1.0587 2.7630
H 2.6366 -1.5093 0.4606
H -0.5744 -0.3026 -2.8897
C -0.5704 0.2741 -0.8561
H -0.1400 1.3797 -2.6107
SMILES: OCc1nccc(CCl)n1